**Deprotonation enthalpies (computed, gas phase, 298.15 K, ±2 kJ/mol)**

CC(=O)NCCC(C)OC(C)=O

| ion formed | atom | deprotonation enthalpy (kJ/mol) |
| --- | --- | --- |
| [CH2-]C(=O)OC(C)CCNC(C)=O | C | 1500 |
| CC(=O)[N-]CCC(C)OC(C)=O | N | 1505 |
| [CH2-]C(=O)NCCC(C)OC(C)=O | C | 1579 |

CC(=O)NCCC(C)[N+](=O)[O-]

| ion formed | atom | deprotonation enthalpy (kJ/mol) |
| --- | --- | --- |
| CC(=O)NCC[C-](C)[N+](=O)[O-] | C | 1431 |
| CC(=O)[N-]CCC(C)[N+](=O)[O-] | N | 1464 |
| [CH2-]C(=O)NCCC(C)[N+](=O)[O-] | C | 1539 |

CC(=O)NCCC(C)c1ccccc1

| ion formed | atom | deprotonation enthalpy (kJ/mol) |
| --- | --- | --- |
| CC(=O)[N-]CCC(C)c1ccccc1 | N | 1491 |
| [CH2-]C(=O)NCCC(C)c1ccccc1 | C | 1564 |